**Conformers (calculated, gas phase, atoms numbered as in the SMILES, hydrogens last, ±0.4 kJ/mol)**

COC(CS(C)(=O)=O)(OC)SC

conformer,shape,ΔE (kJ/mol)
1,C1-O2-C3-C4 -174°; O2-C3-C4-S5 76°; C3-C4-S5-C6 -42°; O2-C3-O9-C10 177°; O2-C3-S11-C12 54°,0.00
2,C1-O2-C3-C4 48°; O2-C3-C4-S5 58°; C3-C4-S5-C6 88°; O2-C3-O9-C10 -48°; O2-C3-S11-C12 -22°,6.02
3,C1-O2-C3-C4 -176°; O2-C3-C4-S5 30°; C3-C4-S5-C6 -73°; O2-C3-O9-C10 -64°; O2-C3-S11-C12 48°,6.07
4,C1-O2-C3-C4 71°; O2-C3-C4-S5 32°; C3-C4-S5-C6 46°; O2-C3-O9-C10 -65°; O2-C3-S11-C12 26°,6.64
5,C1-O2-C3-C4 -177°; O2-C3-C4-S5 15°; C3-C4-S5-C6 -65°; O2-C3-O9-C10 50°; O2-C3-S11-C12 -59°,13.56

COC(CS(C)(=O)=O)(OC)c1ccc(F)cc1

conformer,shape,ΔE (kJ/mol)
1,C1-O2-C3-C4 -49°; O2-C3-C4-S5 -61°; C3-C4-S5-C6 -81°; O2-C3-O9-C10 54°; O2-C3-C11-C12 21°,0.00
2,C1-O2-C3-C4 -57°; O2-C3-C4-S5 -53°; C3-C4-S5-C6 -170°; O2-C3-O9-C10 57°; O2-C3-C11-C12 14°,7.97
3,C1-O2-C3-C4 63°; O2-C3-C4-S5 68°; C3-C4-S5-C6 -48°; O2-C3-O9-C10 -63°; O2-C3-C11-C12 -1°,8.19
4,C1-O2-C3-C4 -59°; O2-C3-C4-S5 172°; C3-C4-S5-C6 -72°; O2-C3-O9-C10 54°; O2-C3-C11-C12 32°,10.28
5,C1-O2-C3-C4 178°; O2-C3-C4-S5 -29°; C3-C4-S5-C6 72°; O2-C3-O9-C10 61°; O2-C3-C11-C12 -41°,10.43

COC(CS(C)(=O)=O)(OC)c1ccco1

conformer,shape,ΔE (kJ/mol)
1,C1-O2-C3-C4 64°; O2-C3-C4-S5 67°; C3-C4-S5-C6 -54°; O2-C3-O9-C10 -65°; O2-C3-C11-C12 0°,0.00
2,C1-O2-C3-C4 -58°; O2-C3-C4-S5 -54°; C3-C4-S5-C6 -171°; O2-C3-O9-C10 63°; O2-C3-C11-C12 -5°,1.91
3,C1-O2-C3-C4 175°; O2-C3-C4-S5 28°; C3-C4-S5-C6 -71°; O2-C3-O9-C10 -59°; O2-C3-C11-C12 -124°,2.29
4,C1-O2-C3-C4 -177°; O2-C3-C4-S5 -76°; C3-C4-S5-C6 42°; O2-C3-O9-C10 -177°; O2-C3-C11-C12 -101°,8.41
5,C1-O2-C3-C4 53°; O2-C3-C4-S5 166°; C3-C4-S5-C6 55°; O2-C3-O9-C10 -46°; O2-C3-C11-C12 129°,9.61

COC(CS(C)(=O)=O)(OC)c1ccncc1

conformer,shape,ΔE (kJ/mol)
1,C1-O2-C3-C4 175°; O2-C3-C4-S5 179°; C3-C4-S5-C6 -83°; O2-C3-O9-C10 65°; O2-C3-C11-C12 -40°,0.00
2,C1-O2-C3-C4 -179°; O2-C3-C4-S5 172°; C3-C4-S5-C6 54°; O2-C3-O9-C10 53°; O2-C3-C11-C12 -51°,7.01
3,C1-O2-C3-C4 178°; O2-C3-C4-S5 -29°; C3-C4-S5-C6 72°; O2-C3-O9-C10 61°; O2-C3-C11-C12 -40°,8.93
4,C1-O2-C3-C4 173°; O2-C3-C4-S5 75°; C3-C4-S5-C6 -168°; O2-C3-O9-C10 58°; O2-C3-C11-C12 -32°,17.20

COC(C[S@](C)=O)(OC)C(C)C

conformer,shape,ΔE (kJ/mol)
1,C1-O2-C3-C4 64°; O2-C3-C4-S5 -104°; C3-C4-S5-C6 -174°; O2-C3-O8-C9 -58°; O2-C3-C10-C11 -62°,0.00
2,C1-O2-C3-C4 180°; O2-C3-C4-S5 -160°; C3-C4-S5-C6 -159°; O2-C3-O8-C9 51°; O2-C3-C10-C11 -52°,0.48
3,C1-O2-C3-C4 57°; O2-C3-C4-S5 174°; C3-C4-S5-C6 51°; O2-C3-O8-C9 -55°; O2-C3-C10-C11 -72°,6.76
4,C1-O2-C3-C4 -55°; O2-C3-C4-S5 -178°; C3-C4-S5-C6 -169°; O2-C3-O8-C9 48°; O2-C3-C10-C11 -54°,10.96
5,C1-O2-C3-C4 -133°; O2-C3-C4-S5 74°; C3-C4-S5-C6 -158°; O2-C3-O8-C9 177°; O2-C3-C10-C11 -64°,11.63

COC(C[S@](C)=O)(OC)C1CCC1

conformer,shape,ΔE (kJ/mol)
1,C1-O2-C3-C4 -59°; O2-C3-C4-S5 -176°; C3-C4-S5-C6 -170°; O2-C3-O8-C9 66°; O2-C3-C10-C11 64°,0.00
2,C1-O2-C3-C4 177°; O2-C3-C4-S5 -70°; C3-C4-S5-C6 62°; O2-C3-O8-C9 -57°; O2-C3-C10-C11 -81°,4.82
3,C1-O2-C3-C4 -64°; O2-C3-C4-S5 -42°; C3-C4-S5-C6 -163°; O2-C3-O8-C9 63°; O2-C3-C10-C11 -45°,5.52
4,C1-O2-C3-C4 -56°; O2-C3-C4-S5 -170°; C3-C4-S5-C6 -77°; O2-C3-O8-C9 58°; O2-C3-C10-C11 -164°,9.57
5,C1-O2-C3-C4 55°; O2-C3-C4-S5 49°; C3-C4-S5-C6 -156°; O2-C3-O8-C9 -62°; O2-C3-C10-C11 47°,10.17